Computed bonds broken and formed (isolated molecules, 298.15 K, bond dissociation enthalpies in kcal/mol, ±0.5 kcal/mol)

O=[N+]([O-])c1ccc(S)s1 + C → C[N+](=O)[O-] + Sc1cccs1; broken N-C in O=[N+]([O-])c1ccc(S)s1 73.1, C-H in C 104.7; formed N-C in C[N+](=O)[O-] 60.5, C-H in Sc1cccs1 116.9; ΔH 177.8 - 177.4 = 0.4 kcal/mol